**Geometry, computed (isolated molecules, Å, at the energy minimum)**

30
C10H19P
H -0.5349 1.4832 -2.3100
H -0.0324 -2.4145 -2.9312
C 2.5278 0.1111 1.7429
H 0.8310 -0.9157 -3.2798
H -0.7286 0.1709 3.6465
H 3.1561 -0.2527 2.5553
H 0.4816 1.4300 3.3221
C 0.3233 0.3553 3.4331
C -1.9096 1.0519 -0.6753
H 0.0147 -1.9271 -0.5208
H -1.8763 2.1270 -0.4892
H 1.6610 -1.6026 -1.0390
C -1.1683 -0.5719 -2.5395
C -1.5417 0.3143 0.6138
H -1.9424 -1.1621 -2.0406
H 0.9036 -0.0006 4.2842
H -2.0388 0.7178 1.4955
C 0.4041 0.1905 -0.7970
H -2.9081 0.8114 -1.0417
H -1.8059 -0.7442 0.5390
C -0.8127 0.6455 -1.6704
C 0.6249 -1.2874 -1.1628
H -1.5535 -0.2878 -3.5181
H 2.5282 1.2029 1.7566
C -0.0188 0.4675 0.6577
H 1.2997 0.7590 -1.0505
P 0.8288 -0.5691 1.9264
H 0.2061 1.5172 0.8869
C 0.1192 -1.3884 -2.5984
H 2.9618 -0.2314 0.8043

Structure: CP(C)[C@@H]1CC[C@@H]2CCC[C@@H]21